## Calculated geometry (gas phase, Å, at the energy minimum)

### CN(C)c1cccnc1CCl, C8H11ClN2

22
C8H11ClN2
C 0.633 -2.298 -0.405
N 0.071 -1.208 0.370
C -1.290 -1.532 0.789
C 0.200 0.074 -0.215
C 0.433 0.259 -1.578
C 0.574 1.543 -2.083
C 0.486 2.615 -1.208
N 0.290 2.462 0.102
C 0.149 1.229 0.589
C -0.001 1.151 2.076
Cl -1.676 1.550 2.594
H 0.648 -3.189 0.220
H 0.051 -2.531 -1.307
H 1.654 -2.062 -0.696
H -1.940 -1.722 -0.076
H -1.720 -0.721 1.367
H -1.266 -2.428 1.407
H 0.501 -0.591 -2.241
H 0.750 1.708 -3.136
H 0.596 3.632 -1.560
H 0.223 0.160 2.452
H 0.633 1.898 2.540

Rotational constants (GHz): 1.150, 0.894, 0.550

### CN(C)c1cccnc1Cl, C7H9ClN2

19
C7H9ClN2
C 0.361 -1.574 1.544
N 0.914 -0.534 0.683
C 1.881 -1.093 -0.241
C -0.042 0.320 0.109
C -0.312 0.353 -1.258
C -1.251 1.243 -1.766
C -1.912 2.081 -0.888
N -1.661 2.087 0.426
C -0.757 1.253 0.889
Cl -0.425 1.383 2.587
H -0.126 -2.361 0.954
H -0.361 -1.154 2.235
H 1.169 -2.021 2.121
H 1.450 -1.850 -0.911
H 2.324 -0.301 -0.841
H 2.668 -1.571 0.338
H 0.207 -0.320 -1.924
H -1.468 1.274 -2.824
H -2.657 2.785 -1.232

Rotational constants (GHz): 1.444, 1.189, 0.703

### CN(C)c1ncccc1S(C)(=O)=O, C8H12N2O2S

25
C8H12N2O2S
C 0.314 0.463 -2.277
N -0.102 -0.512 -1.262
C -0.944 -1.538 -1.867
C -0.661 0.081 -0.118
N -1.984 0.025 0.030
C -2.540 0.591 1.105
C -1.820 1.251 2.086
C -0.436 1.265 1.973
C 0.159 0.668 0.871
S 1.934 0.564 0.896
C 2.234 -1.173 0.889
O 2.350 1.083 2.167
O 2.492 1.122 -0.300
H -0.562 0.892 -2.777
H 0.928 -0.046 -3.017
H 0.905 1.250 -1.826
H -1.838 -1.122 -2.338
H -0.349 -2.051 -2.620
H -1.258 -2.254 -1.111
H -3.617 0.509 1.173
H -2.319 1.704 2.928
H 0.195 1.699 2.735
H 3.317 -1.279 0.863
H 1.776 -1.593 -0.002
H 1.827 -1.600 1.800

Rotational constants (GHz): 0.964, 0.723, 0.489

### COC(=O)c1cccnc1, C7H7NO2

17
C7H7NO2
C 0.922 2.973 -1.091
O 0.858 1.748 -0.351
C -0.130 0.926 -0.728
O -0.908 1.180 -1.615
C -0.158 -0.328 0.066
C -1.128 -1.281 -0.227
C -1.152 -2.448 0.519
C -0.206 -2.611 1.526
N 0.731 -1.707 1.821
C 0.745 -0.587 1.096
H 1.095 2.766 -2.144
H -0.007 3.526 -0.984
H 1.751 3.525 -0.666
H -1.835 -1.091 -1.022
H -1.885 -3.218 0.332
H -0.199 -3.511 2.127
H 1.508 0.139 1.342

Rotational constants (GHz): 3.599, 0.858, 0.696

### COC(=O)c1cccnc1C, C8H9NO2

20
C8H9NO2
C 3.354 0.677 0.245
O 2.160 -0.092 0.067
C 1.025 0.628 0.138
O 1.024 1.817 0.344
C -0.181 -0.216 -0.069
C -0.035 -1.560 -0.410
C -1.162 -2.335 -0.616
C -2.400 -1.728 -0.469
N -2.563 -0.447 -0.138
C -1.479 0.315 0.063
C -1.762 1.740 0.433
H 3.348 1.164 1.216
H 3.435 1.433 -0.532
H 4.168 -0.034 0.176
H 0.955 -1.978 -0.509
H -1.087 -3.378 -0.885
H -3.311 -2.293 -0.622
H -2.838 1.857 0.520
H -1.278 2.008 1.369
H -1.374 2.422 -0.320

Rotational constants (GHz): 2.133, 0.838, 0.607

### COC(=O)c1cccnc1[Si](C)(C)C, C10H15NO2Si

29
C10H15NO2Si
C -1.425 -1.262 -3.624
O -0.370 -1.478 -2.680
C -0.495 -0.778 -1.542
O -1.413 -0.021 -1.338
C 0.604 -1.046 -0.582
C 1.507 -2.077 -0.834
C 2.509 -2.330 0.087
C 2.564 -1.533 1.221
N 1.713 -0.537 1.470
C 0.724 -0.272 0.589
Si -0.363 1.201 1.157
C -2.070 0.624 1.643
C -0.388 2.581 -0.103
C 0.470 1.864 2.689
H -2.376 -1.575 -3.202
H -1.170 -1.866 -4.487
H -1.482 -0.210 -3.891
H 1.413 -2.666 -1.733
H 3.226 -3.123 -0.066
H 3.330 -1.695 1.970
H -2.636 0.251 0.793
H -2.002 -0.167 2.392
H -2.622 1.453 2.092
H -0.999 2.349 -0.971
H 0.625 2.812 -0.439
H -0.786 3.482 0.369
H -0.108 2.704 3.079
H 0.541 1.103 3.464
H 1.481 2.212 2.478

Rotational constants (GHz): 0.754, 0.554, 0.358